Torsional energies of C[S@@](=O)c1cc(-c2ccccc2)no1, calculated (gas phase, the rest relaxed at each angle, atoms numbered as in the SMILES, hydrogens last, ±0.004 eV)

C1-S2-C4-C5 angle (degrees): torsional energy (eV)
-150: 0.041
-120: 0.000
-90: 0.041
-60: 0.115
-30: 0.136
0: 0.140
30: 0.164
60: 0.190
90: 0.141
120: 0.083
150: 0.076
180: 0.099